Molecules relaxed and distorted, calculated positions (Å). Atoms in the order of the SMILES, hydrogens last

## CC(=O)Oc1cc(-c2cccs2)n[nH]1

Relaxed:
C1: at (2.283, 2.211, 3.643)
C2: at (1.167, 2.121, 2.652)
O3: at (0.262, 2.900, 2.531)
O4: at (1.317, 1.009, 1.886)
C5: at (0.420, 0.700, 0.902)
C6: at (0.484, -0.395, 0.079)
C7: at (-0.657, -0.257, -0.744)
C8: at (-1.096, -1.141, -1.810)
C9: at (-0.493, -2.289, -2.253)
C10: at (-1.201, -2.906, -3.318)
C11: at (-2.326, -2.211, -3.660)
S12: at (-2.532, -0.811, -2.696)
N13: at (-1.355, 0.835, -0.440)
N14: at (-0.679, 1.409, 0.574)
H15: at (2.156, 3.104, 4.242)
H16: at (3.236, 2.239, 3.119)
H17: at (2.279, 1.327, 4.277)
H18: at (1.237, -1.161, 0.080)
H19: at (0.422, -2.676, -1.830)
H20: at (-0.891, -3.817, -3.805)
H21: at (-3.045, -2.447, -4.427)
H22: at (-0.989, 2.262, 1.003)

0.630 eV higher:
C1: at (2.283, 2.211, 3.643)
C2: at (1.167, 2.121, 2.652)
O3: at (0.262, 2.900, 2.531)
O4: at (1.317, 1.009, 1.886)
C5: at (0.420, 0.700, 0.902)
C6: at (0.484, -0.395, 0.079)
C7: at (-0.657, -0.257, -0.744)
C8: at (-1.096, -1.141, -1.810)
C9: at (-0.493, -2.289, -2.253)
C10: at (-1.201, -2.906, -3.318)
C11: at (-2.326, -2.211, -3.660)
S12: at (-2.532, -0.811, -2.696)
N13: at (-1.355, 0.835, -0.440)
N14: at (-0.679, 1.409, 0.574)
H15: at (2.156, 3.104, 4.242)
H16: at (3.236, 2.239, 3.119)
H17: at (2.279, 1.327, 4.277)
H18: at (1.237, -1.161, 0.080)
H19: at (0.422, -2.676, -1.830)
H20: at (-0.891, -3.817, -3.805)
H21: at (-3.045, -2.447, -4.427)
H22: at (-1.051, 2.432, 1.088)

## CN(/C=C/C(=O)O)CS

Relaxed:
C1: at (-1.088, 1.545, 0.503)
N2: at (-0.225, 0.474, 0.952)
C3: at (0.532, -0.187, 0.039)
C4: at (0.678, 0.124, -1.267)
C5: at (1.597, -0.680, -2.061)
O6: at (2.263, -1.613, -1.674)
O7: at (1.633, -0.269, -3.351)
C8: at (-0.598, -0.220, 2.152)
S9: at (-2.140, -1.200, 2.044)
H10: at (-1.878, 1.179, -0.157)
H11: at (-0.496, 2.287, -0.029)
H12: at (-1.546, 2.016, 1.369)
H13: at (1.089, -1.033, 0.424)
H14: at (0.149, 0.927, -1.753)
H15: at (2.256, -0.859, -3.793)
H16: at (0.217, -0.871, 2.453)
H17: at (-0.785, 0.498, 2.948)
H18: at (-1.657, -2.120, 1.201)

0.337 eV higher:
C1: at (-1.098, 1.533, 0.504)
N2: at (-0.214, 0.439, 0.883)
C3: at (0.543, -0.174, 0.020)
C4: at (0.678, 0.112, -1.263)
C5: at (1.601, -0.674, -2.079)
O6: at (2.273, -1.624, -1.688)
O7: at (1.638, -0.263, -3.355)
C8: at (-0.580, -0.210, 2.167)
S9: at (-2.161, -1.205, 2.053)
H10: at (-1.888, 1.160, -0.164)
H11: at (-0.521, 2.256, -0.047)
H12: at (-1.579, 2.006, 1.397)
H13: at (1.098, -1.044, 0.414)
H14: at (0.136, 0.979, -1.750)
H15: at (2.268, -0.855, -3.793)
H16: at (0.181, -0.861, 2.454)
H17: at (-0.738, 0.519, 2.937)
H18: at (-1.664, -2.143, 1.191)

## N#Cc1ccc([C@@H]2COC2=O)cc1

7.856 eV higher:
N1: at (2.789, -1.325, 4.069)
C2: at (2.110, -1.235, 3.149)
C3: at (1.330, -0.777, 2.103)
C4: at (1.436, 0.544, 1.479)
C5: at (0.328, 0.947, 0.543)
C6: at (-0.313, 0.030, -0.006)
C7: at (-1.147, 0.720, -1.144)
C8: at (-1.494, -0.300, -2.339)
O9: at (-0.961, 1.008, -3.136)
C10: at (-0.614, 1.681, -2.024)
O11: at (-0.195, 2.779, -2.145)
C12: at (-0.712, -1.182, 0.368)
C13: at (0.590, -1.614, 1.264)
H14: at (1.909, 1.510, 2.201)
H15: at (0.563, 2.172, 0.312)
H16: at (-1.964, 0.936, -0.844)
H17: at (-2.395, -0.406, -2.803)
H18: at (-0.823, -1.167, -2.189)
H19: at (-1.162, -2.013, -0.088)
H20: at (0.375, -2.655, 1.705)

Relaxed:
N1: at (2.811, -1.463, 3.983)
C2: at (2.134, -1.105, 3.113)
C3: at (1.292, -0.667, 2.038)
C4: at (1.314, 0.669, 1.633)
C5: at (0.497, 1.087, 0.593)
C6: at (-0.344, 0.180, -0.052)
C7: at (-1.242, 0.641, -1.162)
C8: at (-1.414, -0.235, -2.409)
O9: at (-0.878, 0.838, -3.246)
C10: at (-0.654, 1.636, -2.161)
O11: at (-0.158, 2.713, -2.133)
C12: at (-0.357, -1.153, 0.358)
C13: at (0.455, -1.580, 1.397)
H14: at (1.968, 1.368, 2.131)
H15: at (0.519, 2.119, 0.269)
H16: at (-2.190, 1.011, -0.770)
H17: at (-2.431, -0.473, -2.702)
H18: at (-0.768, -1.106, -2.459)
H19: at (-1.006, -1.865, -0.134)
H20: at (0.447, -2.614, 1.713)

## CC(=O)CC[C@@](N)(O)P(C)C

4.813 eV higher:
C1: at (-2.305, -2.762, 0.544)
C2: at (-2.176, -1.268, 0.104)
O3: at (-2.648, -0.374, 0.605)
C4: at (-1.036, -1.175, -1.003)
C5: at (-0.636, 0.298, -1.329)
C6: at (-0.005, 1.084, -0.338)
N7: at (0.765, 2.143, -0.949)
O8: at (-0.994, 1.861, 0.396)
P9: at (1.008, 0.096, 0.954)
C10: at (2.369, -0.365, -0.175)
C11: at (1.782, 1.473, 1.843)
H12: at (-3.160, -2.852, 1.114)
H13: at (-2.213, -3.456, -0.349)
H14: at (-1.300, -3.088, 1.175)
H15: at (-0.251, -1.755, -0.772)
H16: at (-1.536, -1.668, -1.844)
H17: at (0.051, 0.109, -2.311)
H18: at (-1.590, 0.853, -1.782)
H19: at (0.118, 2.817, -1.706)
H20: at (0.930, 2.897, -0.234)
H21: at (-1.538, 1.299, 0.680)
H22: at (2.068, -1.252, -0.952)
H23: at (2.782, 0.539, -0.801)
H24: at (3.155, -0.728, 0.410)
H25: at (2.451, 0.897, 2.615)
H26: at (2.547, 1.995, 1.236)
H27: at (1.175, 1.902, 2.304)

Relaxed:
C1: at (-2.279, -2.706, 0.567)
C2: at (-2.077, -1.301, 0.075)
O3: at (-2.713, -0.374, 0.536)
C4: at (-1.052, -1.126, -1.018)
C5: at (-0.644, 0.300, -1.373)
C6: at (0.000, 1.151, -0.267)
N7: at (0.789, 2.175, -0.912)
O8: at (-0.989, 1.785, 0.542)
P9: at (1.036, 0.100, 0.900)
C10: at (2.428, -0.380, -0.202)
C11: at (1.848, 1.438, 1.855)
H12: at (-3.188, -2.770, 1.157)
H13: at (-2.309, -3.411, -0.263)
H14: at (-1.423, -2.967, 1.191)
H15: at (-0.186, -1.738, -0.755)
H16: at (-1.481, -1.605, -1.906)
H17: at (0.070, 0.242, -2.195)
H18: at (-1.514, 0.857, -1.732)
H19: at (0.200, 2.659, -1.581)
H20: at (1.043, 2.869, -0.218)
H21: at (-1.725, 1.165, 0.657)
H22: at (2.118, -1.166, -0.890)
H23: at (2.783, 0.476, -0.775)
H24: at (3.238, -0.777, 0.410)
H25: at (2.464, 0.991, 2.634)
H26: at (2.483, 2.068, 1.231)
H27: at (1.079, 2.044, 2.332)

## C=CCC#CCO

Relaxed:
C1: at (1.864, -1.252, -0.503)
C2: at (2.242, -0.254, 0.289)
C3: at (1.352, 0.856, 0.784)
C4: at (-0.038, 0.748, 0.349)
C5: at (-1.179, 0.643, -0.029)
C6: at (-2.571, 0.472, -0.450)
O7: at (-2.910, -0.885, -0.688)
H8: at (0.846, -1.333, -0.860)
H9: at (2.570, -2.008, -0.813)
H10: at (3.270, -0.195, 0.628)
H11: at (1.757, 1.814, 0.447)
H12: at (1.388, 0.883, 1.874)
H13: at (-2.744, 0.991, -1.391)
H14: at (-3.231, 0.914, 0.299)
H15: at (-2.614, -1.397, 0.066)

2.543 eV higher:
C1: at (1.864, -1.252, -0.503)
C2: at (1.934, -0.271, 0.187)
C3: at (1.352, 0.856, 0.784)
C4: at (-0.038, 0.748, 0.349)
C5: at (-1.179, 0.643, -0.029)
C6: at (-2.571, 0.472, -0.450)
O7: at (-2.910, -0.885, -0.688)
H8: at (0.846, -1.333, -0.860)
H9: at (2.570, -2.008, -0.813)
H10: at (3.270, -0.195, 0.628)
H11: at (1.757, 1.814, 0.447)
H12: at (1.388, 0.883, 1.874)
H13: at (-2.744, 0.991, -1.391)
H14: at (-3.231, 0.914, 0.299)
H15: at (-2.614, -1.397, 0.066)

## C[Si](C)(C)CO/C=C\c1ccc(F)cc1

1.596 eV higher:
C1: at (1.910, 1.920, 1.072)
Si2: at (2.172, 1.635, -0.710)
C3: at (0.717, 2.457, -1.711)
C4: at (3.836, 2.079, -1.412)
C5: at (1.957, -0.276, -1.092)
O6: at (0.634, -0.670, -0.585)
C7: at (0.308, -2.001, -0.737)
C8: at (-0.853, -2.572, -0.208)
C9: at (-1.913, -1.903, 0.522)
C10: at (-2.947, -2.795, 0.854)
C11: at (-4.065, -2.262, 1.627)
C12: at (-4.019, -0.948, 1.986)
F13: at (-5.094, -0.413, 2.718)
C14: at (-3.027, -0.145, 1.691)
C15: at (-1.955, -0.580, 0.886)
H16: at (1.031, 1.514, 1.466)
H17: at (2.852, 1.377, 1.586)
H18: at (2.011, 2.928, 1.300)
H19: at (0.756, 3.522, -1.473)
H20: at (-0.261, 2.107, -1.373)
H21: at (0.792, 2.238, -2.701)
H22: at (3.820, 1.800, -2.452)
H23: at (4.650, 1.532, -0.920)
H24: at (4.030, 3.105, -1.336)
H25: at (1.981, -0.561, -2.143)
H26: at (2.592, -0.932, -0.550)
H27: at (1.064, -2.645, -1.258)
H28: at (-0.942, -3.561, -0.473)
H29: at (-2.975, -3.788, 0.602)
H30: at (-4.907, -2.906, 1.941)
H31: at (-2.957, 0.997, 1.837)
H32: at (-1.112, 0.050, 0.637)

Relaxed:
C1: at (1.970, 1.883, 1.068)
Si2: at (2.090, 1.554, -0.763)
C3: at (0.719, 2.421, -1.680)
C4: at (3.762, 2.055, -1.424)
C5: at (1.905, -0.307, -1.041)
O6: at (0.622, -0.696, -0.532)
C7: at (0.312, -2.004, -0.701)
C8: at (-0.809, -2.569, -0.232)
C9: at (-1.894, -1.962, 0.537)
C10: at (-2.972, -2.774, 0.915)
C11: at (-4.039, -2.275, 1.649)
C12: at (-4.021, -0.941, 2.009)
F13: at (-5.048, -0.444, 2.723)
C14: at (-2.980, -0.101, 1.660)
C15: at (-1.920, -0.614, 0.925)
H16: at (1.022, 1.519, 1.466)
H17: at (2.773, 1.381, 1.609)
H18: at (2.039, 2.950, 1.281)
H19: at (0.754, 3.498, -1.513)
H20: at (-0.254, 2.059, -1.347)
H21: at (0.790, 2.248, -2.755)
H22: at (3.858, 1.819, -2.485)
H23: at (4.569, 1.549, -0.892)
H24: at (3.915, 3.130, -1.309)
H25: at (1.972, -0.558, -2.106)
H26: at (2.692, -0.866, -0.522)
H27: at (1.036, -2.585, -1.259)
H28: at (-0.918, -3.621, -0.459)
H29: at (-2.972, -3.816, 0.627)
H30: at (-4.868, -2.902, 1.942)
H31: at (-3.006, 0.935, 1.961)
H32: at (-1.103, 0.033, 0.648)